One bond to hydrogen stretched or pressed: computed positions (Å) and forces (eV/Å, ±0.009); atoms in the order of the SMILES, hydrogens last

molecule,bond,relaxed length (Å),length (Å),"force on H, away from its neighbour (eV/Å)",energy above the relaxed shape (eV)
C=CCCC[C@H](Cl)OC,C6–H19,1.092,0.961,6.337,0.365
CC(=O)N[C@H]1NC(=O)NC1=O,N6–H17,1.004,1.206,-5.107,0.627
CP(C)NC(=O)N[S@](C)=O,C9–H21,1.088,0.957,6.533,0.376
FC(F)(F)c1cc(-c2cccs2)no1,C6–H15,1.075,0.946,6.906,0.390
CC(=O)OCCCP(C)(C)=O,C5–H16,1.087,1.195,-2.694,0.162
C=C[C@H]1N[C@@H]1[SiH3],N4–H11,1.016,0.935,4.443,0.164
C/N=C(/Br)CCl,C5–H11,1.086,0.999,3.778,0.150
CCC[C@H](C=O)B(O)O,C1–H11,1.090,1.307,-3.918,0.523

C=CCCC[C@H](Cl)OC:

atom,x (Å),y (Å),z (Å),Fx (eV/Å),Fy (eV/Å),Fz (eV/Å)
C1,1.846,0.292,2.140,0.022,0.044,0.009
C2,1.193,-0.837,1.872,-0.005,-0.009,-0.036
C3,0.928,-1.358,0.494,-0.013,0.007,-0.011
C4,-0.564,-1.541,0.202,-0.007,0.018,0.027
C5,-1.396,-0.273,0.379,-0.120,-0.039,-0.017
C6,-0.907,0.869,-0.478,-5.513,-2.065,-1.592
Cl7,-1.979,2.319,-0.185,-0.048,0.042,0.014
O8,-0.931,0.496,-1.800,-0.097,-0.086,-0.138
C9,-0.289,1.417,-2.666,0.046,-0.016,0.032
H10,2.009,0.627,3.155,-0.008,-0.007,-0.007
H11,2.244,0.910,1.345,-0.002,-0.010,0.010
H12,0.806,-1.431,2.694,-0.008,-0.013,0.016
H13,1.418,-2.327,0.375,0.011,0.000,-0.008
H14,1.380,-0.688,-0.241,-0.005,-0.003,0.006
H15,-0.968,-2.304,0.870,0.004,0.000,-0.003
H16,-0.685,-1.911,-0.815,0.003,-0.006,-0.012
H17,-2.435,-0.468,0.114,0.019,-0.009,0.020
H18,-1.375,0.060,1.416,0.005,-0.003,0.002
H19,-0.038,1.185,-0.218,5.721,2.122,1.711
H20,0.742,1.587,-2.347,-0.003,0.014,-0.022
H21,-0.295,0.970,-3.655,0.007,0.006,0.004
H22,-0.824,2.366,-2.684,-0.011,0.013,-0.007

CC(=O)N[C@H]1NC(=O)NC1=O:

atom,x (Å),y (Å),z (Å),Fx (eV/Å),Fy (eV/Å),Fz (eV/Å)
C1,-0.691,2.839,-1.011,-0.007,0.000,-0.050
C2,-0.560,1.342,-1.063,0.018,-0.045,0.045
O3,-0.561,0.708,-2.105,-0.011,0.028,-0.027
N4,-0.388,0.709,0.131,-0.002,0.028,-0.050
C5,-0.352,-0.727,0.141,-0.034,0.007,-0.134
N6,0.797,-1.301,-0.509,0.516,0.044,-4.765
C7,1.440,-2.215,0.273,0.005,-0.007,-0.256
O8,2.349,-2.948,-0.010,0.047,-0.052,0.032
N9,0.826,-2.132,1.540,-0.055,0.031,0.050
C10,-0.179,-1.212,1.581,0.036,-0.064,0.005
O11,-0.800,-0.819,2.537,-0.005,0.020,0.007
H12,-0.939,3.205,-0.018,-0.005,0.006,0.024
H13,0.256,3.278,-1.321,-0.005,-0.003,-0.001
H14,-1.453,3.146,-1.721,0.014,-0.004,0.015
H15,-0.545,1.181,1.005,-0.002,0.003,0.009
H16,-1.277,-1.126,-0.282,-0.011,-0.002,0.006
H17,0.905,-1.308,-1.710,-0.510,0.008,5.082
H18,1.190,-2.616,2.342,0.012,0.002,0.008

CP(C)NC(=O)N[S@](C)=O:

atom,x (Å),y (Å),z (Å),Fx (eV/Å),Fy (eV/Å),Fz (eV/Å)
C1,2.300,2.184,0.013,0.008,0.031,-0.035
P2,1.155,0.997,0.797,-0.001,-0.020,0.007
C3,0.409,2.092,2.055,-0.019,0.005,-0.041
N4,-0.094,0.958,-0.376,0.011,-0.045,0.014
C5,-0.674,-0.165,-0.928,0.013,0.035,-0.003
O6,-1.526,-0.099,-1.796,-0.008,-0.026,0.008
N7,-0.265,-1.375,-0.419,-0.022,0.013,-0.009
S8,-0.503,-2.780,-1.385,0.045,-0.072,0.039
C9,-2.181,-3.098,-0.860,3.508,-4.921,1.606
O10,0.341,-3.784,-0.725,0.031,-0.007,-0.013
H11,1.789,3.100,-0.290,0.012,-0.019,0.006
H12,3.086,2.440,0.723,-0.002,-0.003,0.003
H13,2.762,1.725,-0.859,-0.013,0.007,0.017
H14,1.160,2.328,2.807,0.023,0.012,0.025
H15,0.044,3.022,1.617,0.003,-0.005,0.003
H16,-0.415,1.576,2.542,-0.010,-0.009,0.009
H17,-0.490,1.802,-0.765,-0.017,0.023,-0.013
H18,0.569,-1.432,0.153,0.012,-0.008,0.011
H19,-2.508,-3.996,-1.379,0.058,-0.053,0.037
H20,-2.165,-3.251,0.216,0.044,-0.070,0.009
H21,-2.716,-2.345,-1.109,-3.675,5.133,-1.680

FC(F)(F)c1cc(-c2cccs2)no1:

atom,x (Å),y (Å),z (Å),Fx (eV/Å),Fy (eV/Å),Fz (eV/Å)
F1,-2.497,0.097,-3.207,0.005,0.007,0.007
C2,-1.528,-0.815,-3.272,-0.004,-0.012,-0.010
F3,-0.810,-0.583,-4.369,0.001,0.004,0.002
F4,-2.094,-2.013,-3.408,-0.004,-0.007,-0.002
C5,-0.687,-0.743,-2.039,0.099,-0.030,0.059
C6,-0.761,0.047,-0.949,4.485,-4.881,-1.353
C7,0.338,-0.401,-0.157,0.005,-0.052,-0.074
C8,0.756,0.089,1.143,0.006,0.001,0.008
C9,0.174,1.094,1.873,-0.009,0.006,0.003
C10,0.833,1.322,3.108,-0.001,-0.018,-0.032
C11,1.898,0.484,3.284,0.002,0.023,0.022
S12,2.110,-0.580,1.964,0.007,-0.013,-0.005
N13,0.991,-1.374,-0.753,0.007,-0.017,-0.006
O14,0.339,-1.598,-1.959,-0.004,0.009,0.011
H15,-1.391,0.728,-0.766,-4.590,4.976,1.365
H16,-0.691,1.645,1.536,0.004,0.000,0.005
H17,0.532,2.068,3.825,-0.001,0.008,0.014
H18,2.572,0.439,4.123,-0.008,-0.005,-0.013

CC(=O)OCCCP(C)(C)=O:

atom,x (Å),y (Å),z (Å),Fx (eV/Å),Fy (eV/Å),Fz (eV/Å)
C1,0.809,-1.566,-3.990,-0.026,0.013,-0.017
C2,0.478,-0.850,-2.715,-0.027,-0.015,-0.024
O3,-0.624,-0.487,-2.386,0.001,-0.021,-0.024
O4,1.581,-0.658,-1.973,-0.039,0.081,0.094
C5,1.376,0.059,-0.740,-1.473,1.882,-0.474
C6,0.834,-0.871,0.329,-0.090,0.053,-0.033
C7,0.588,-0.166,1.663,0.007,-0.006,0.022
P8,-0.555,1.241,1.573,0.002,0.006,-0.014
C9,-2.027,0.604,0.759,-0.021,0.001,0.008
C10,-1.040,1.524,3.286,-0.015,-0.004,-0.019
O11,0.025,2.433,0.918,-0.019,0.021,0.024
H12,1.285,-2.517,-3.766,0.002,-0.005,0.006
H13,1.514,-0.973,-4.569,0.002,0.001,0.004
H14,-0.100,-1.725,-4.561,0.015,-0.003,0.012
H15,2.359,0.439,-0.471,-0.052,0.060,-0.021
H16,0.649,0.987,-0.936,1.663,-2.069,0.463
H17,-0.096,-1.312,-0.031,0.013,0.005,0.007
H18,1.542,-1.687,0.477,0.017,-0.003,-0.015
H19,0.203,-0.883,2.392,0.007,0.007,-0.008
H20,1.521,0.238,2.067,0.000,-0.001,-0.001
H21,-2.795,1.377,0.778,0.011,-0.010,0.003
H22,-2.403,-0.291,1.255,0.003,0.008,-0.005
H23,-1.790,0.372,-0.280,0.004,-0.002,-0.002
H24,-1.732,2.364,3.315,0.000,-0.007,-0.002
H25,-1.514,0.646,3.722,0.002,0.003,0.003
H26,-0.156,1.786,3.865,0.013,0.005,0.013

C=C[C@H]1N[C@@H]1[SiH3]:

atom,x (Å),y (Å),z (Å),Fx (eV/Å),Fy (eV/Å),Fz (eV/Å)
C1,-2.767,-0.393,-0.124,-0.023,0.000,0.025
C2,-1.726,0.305,0.327,0.005,-0.009,-0.002
C3,-0.387,0.266,-0.284,-0.057,0.048,0.082
N4,0.399,1.500,-0.176,-2.447,-0.624,3.566
C5,0.833,0.299,0.580,-0.017,0.044,0.026
Si6,2.345,-0.636,0.047,0.009,0.004,-0.009
H7,-2.681,-1.033,-0.992,0.005,-0.004,-0.011
H8,-3.730,-0.342,0.362,0.017,0.000,-0.015
H9,-1.824,0.951,1.193,0.001,0.000,-0.004
H10,-0.315,-0.290,-1.212,0.018,0.007,-0.018
H11,0.924,1.598,-0.943,2.489,0.549,-3.640
H12,0.644,0.403,1.643,-0.001,-0.011,0.006
H13,3.577,0.041,0.499,-0.002,-0.006,0.000
H14,2.336,-2.013,0.578,-0.007,0.006,-0.006
H15,2.327,-0.665,-1.432,0.007,-0.004,0.002

C/N=C(/Br)CCl:

atom,x (Å),y (Å),z (Å),Fx (eV/Å),Fy (eV/Å),Fz (eV/Å)
C1,-1.123,-0.077,-1.182,0.000,-0.016,0.019
N2,-1.151,0.456,0.169,-0.001,-0.002,-0.019
C3,-0.123,0.441,0.884,-0.002,0.011,0.103
Br4,-0.275,1.093,2.675,-0.009,0.002,-0.002
C5,1.263,-0.042,0.551,-0.793,-0.609,3.471
Cl6,1.370,-1.804,0.802,0.004,-0.023,0.012
H7,-1.435,0.711,-1.863,0.001,0.000,-0.008
H8,-1.865,-0.871,-1.235,0.010,0.013,-0.004
H9,-0.161,-0.480,-1.502,0.008,0.007,0.001
H10,2.002,0.423,1.191,-0.022,-0.003,0.068
H11,1.479,0.137,-0.408,0.806,0.620,-3.639

CCC[C@H](C=O)B(O)O:

atom,x (Å),y (Å),z (Å),Fx (eV/Å),Fy (eV/Å),Fz (eV/Å)
C1,-0.310,-1.206,2.630,0.805,2.767,1.556
C2,-0.631,-0.888,1.177,0.104,0.236,0.121
C3,0.566,-0.298,0.442,0.002,-0.026,-0.011
C4,0.272,0.031,-1.022,-0.007,-0.005,-0.011
C5,1.503,0.005,-1.884,-0.004,-0.002,-0.038
O6,1.521,0.310,-3.059,0.000,0.002,0.035
B7,-0.569,1.360,-1.287,-0.005,0.027,-0.025
O8,-1.269,1.902,-0.254,-0.011,-0.005,0.002
O9,-0.614,1.949,-2.507,-0.004,-0.008,0.029
H10,-1.166,-1.649,3.136,0.033,0.173,0.116
H11,0.024,-0.122,3.280,-0.986,-3.263,-1.931
H12,0.522,-1.908,2.702,0.070,0.170,0.103
H13,-1.464,-0.188,1.125,-0.011,-0.013,-0.005
H14,-0.946,-1.799,0.660,0.009,-0.038,0.051
H15,1.393,-1.014,0.495,-0.003,0.006,-0.001
H16,0.901,0.601,0.965,-0.016,-0.003,0.015
H17,-0.356,-0.770,-1.443,0.001,-0.005,-0.005
H18,2.436,-0.327,-1.395,0.009,-0.001,0.005
H19,-1.746,2.687,-0.533,0.009,-0.002,0.004
H20,-0.014,1.503,-3.121,0.005,-0.006,-0.011